# Geometry, computed (gas phase, Å, at the energy minimum)

23
C10H11FS
C 1.694 -0.895 -1.029
H -2.243 2.941 1.797
H -3.588 0.716 1.895
S 3.011 -1.740 -1.798
F -0.821 3.241 0.416
H -1.268 -2.743 0.906
C -0.432 -0.871 0.278
H 5.007 -0.757 -2.577
C -2.536 -1.102 1.458
C 0.745 -1.514 -0.312
H 0.826 -2.585 -0.155
H -2.754 2.833 0.101
C 4.151 -0.365 -2.035
C -1.747 1.086 0.839
C -1.967 2.572 0.810
H -3.278 -1.734 1.925
C -0.623 0.518 0.265
C -1.403 -1.669 0.885
C -2.711 0.273 1.440
H 4.482 0.036 -1.081
H 0.114 1.169 -0.182
H 3.684 0.417 -2.630
H 1.657 0.172 -1.217

Structure: CS/C=C/c1cccc(CF)c1

22
C9H11NS
H 4.122 -3.757 -1.320
C 0.098 -1.209 -0.398
C -1.686 0.476 -0.357
H -2.178 -0.097 -1.133
H 0.044 2.495 2.418
H 1.077 0.416 1.611
H -0.554 -1.786 -1.044
C -1.643 2.379 1.110
C -0.437 1.928 1.633
S 1.895 -3.207 -0.772
C -0.471 0.022 0.158
C 1.343 -1.659 -0.185
H 2.053 -1.105 0.418
H -3.722 1.725 -1.318
H -3.697 3.041 -0.308
N -3.524 2.053 -0.388
C 3.641 -2.832 -1.015
C 0.152 0.759 1.172
H 4.090 -2.492 -0.084
H 3.775 -2.083 -1.791
C -2.280 1.651 0.105
H -2.099 3.284 1.489

Structure: CS/C=C/c1cccc(N)c1

22
C9H11NS
H 0.863 -0.523 0.898
H -1.202 -2.336 -3.198
H 1.300 3.767 2.765
H 1.024 -3.127 -2.485
H -1.820 2.250 1.583
C -1.112 1.559 1.144
H -2.643 0.638 0.120
C -0.839 -0.418 -0.420
S 0.540 1.842 1.635
H -2.400 -0.619 -1.885
C 0.331 3.475 2.367
N 2.321 -2.344 -0.302
H 2.901 -2.732 -1.028
C 0.506 -2.369 -1.911
C -0.750 -1.925 -2.307
C 0.415 -0.882 -0.018
C -1.576 0.613 0.308
H -0.390 3.440 3.179
H 2.838 -1.693 0.266
C -1.424 -0.963 -1.571
H 0.021 4.197 1.616
C 1.095 -1.851 -0.757

Structure: CS/C=C\c1cccc(N)c1

20
C9H10S
H -0.612 2.742 3.141
H -0.648 -1.576 0.740
C -0.289 0.584 -0.918
H 1.461 -2.397 -3.265
H -0.849 0.624 4.404
S 0.124 -0.400 -3.412
H 0.353 -1.413 -1.222
C -0.610 -0.629 1.262
H 1.649 -1.543 -4.804
C -0.607 1.795 2.619
H -0.370 2.696 0.688
H 2.478 -0.935 -3.358
C 0.097 -0.458 -1.668
C -0.461 0.559 0.537
H -0.477 1.532 -1.409
H -0.861 -1.532 3.185
C -0.742 -0.605 2.643
C -0.474 1.769 1.237
C 1.577 -1.419 -3.727
C -0.739 0.607 3.329

Structure: CS/C=C/c1ccccc1